Molecules relaxed and distorted: calculated positions (Å); atoms in the order of the SMILES, hydrogens last

Cc1ccc(CSCB(O)O)cc1:

726.6 kJ/mol higher:
atom  x (Å)   y (Å)   z (Å)
C1    3.669   -0.593  -1.340
C2    2.256   -0.971  -0.576
C3    2.194   -0.523  0.692
C4    0.914   -0.655  1.398
C5    -0.174  -1.135  0.617
C6    -1.545  -1.160  1.353
S7    -2.372  0.395   1.669
C8    -2.301  1.069   0.071
B9    -2.432  2.718   -0.034
O10   -1.825  3.315   1.034
O11   -2.921  3.381   -0.823
C12   -0.006  -1.537  -0.742
C13   1.366   -1.369  -1.187
H14   3.939   0.224   -1.672
H15   4.435   -1.245  -0.682
H16   3.730   -1.334  -2.315
H17   3.036   -0.065  1.135
H18   0.947   -0.146  2.356
H19   -2.260  -1.803  0.890
H20   -1.383  -1.638  2.379
H21   -1.529  0.781   -0.500
H22   -3.298  0.501   -0.531
H23   -1.355  2.773   1.639
H24   -3.538  2.873   -1.547
H25   -0.973  -1.942  -1.176
H26   1.387   -1.808  -2.256

Relaxed:
atom  x (Å)   y (Å)   z (Å)
C1    3.640   -0.780  -1.348
C2    2.321   -0.914  -0.641
C3    2.177   -0.483  0.682
C4    0.960   -0.580  1.336
C5    -0.156  -1.119  0.692
C6    -1.476  -1.211  1.394
S7    -2.236  0.407   1.721
C8    -2.402  1.062   0.048
B9    -2.395  2.651   0.057
O10   -1.734  3.356   1.006
O11   -3.007  3.382   -0.916
C12   -0.017  -1.550  -0.623
C13   1.209   -1.448  -1.281
H14   3.837   0.261   -1.606
H15   4.458   -1.121  -0.716
H16   3.654   -1.362  -2.267
H17   3.032   -0.069  1.201
H18   0.866   -0.231  2.357
H19   -2.177  -1.821  0.826
H20   -1.366  -1.657  2.383
H21   -1.525  0.741   -0.524
H22   -3.285  0.644   -0.437
H23   -1.340  2.772   1.660
H24   -3.468  2.840   -1.556
H25   -0.869  -1.975  -1.139
H26   1.295   -1.793  -2.303

C/C(=C\Cl)CC(=O)O:

103.7 kJ/mol higher:
atom  x (Å)   y (Å)   z (Å)
C1    0.766   1.485   0.551
C2    -0.469  0.609   0.185
C3    -1.588  0.788   0.886
Cl4   -2.030  1.871   2.146
C5    -0.260  -0.334  -0.892
C6    0.634   -1.578  -0.539
O7    1.129   -1.711  0.558
O8    0.883   -2.332  -1.633
H9    1.565   0.782   0.926
H10   0.531   2.176   1.358
H11   1.041   2.017   -0.249
H12   -2.537  0.153   0.572
H13   -1.189  -0.846  -1.108
H14   0.054   0.053   -1.727
H15   1.457   -3.024  -1.276

Relaxed:
atom  x (Å)   y (Å)   z (Å)
C1    0.764   1.437   0.600
C2    -0.443  0.622   0.266
C3    -1.632  0.741   0.857
Cl4   -1.977  1.863   2.123
C5    -0.302  -0.385  -0.838
C6    0.632   -1.521  -0.496
O7    1.133   -1.735  0.574
O8    0.836   -2.311  -1.572
H9    1.584   0.782   0.893
H10   0.565   2.133   1.408
H11   1.086   2.003   -0.276
H12   -2.482  0.134   0.588
H13   -1.263  -0.828  -1.101
H14   0.079   0.087   -1.746
H15   1.420   -3.022  -1.277

C=C[C@@H](COC)O/C=C\CN:

213.9 kJ/mol higher:
atom  x (Å)   y (Å)   z (Å)
C1    -2.346  0.779   -2.051
C2    -1.127  0.824   -2.299
C3    -0.036  0.245   -1.537
C4    0.958   1.385   -1.071
O5    2.045   0.770   -0.484
C6    2.952   1.749   0.047
O7    -0.538  -0.438  -0.441
C8    0.108   -1.384  0.016
C9    -0.240  -2.096  1.182
C10   -1.296  -1.757  2.032
N11   -0.909  -1.632  3.470
H12   -2.789  0.261   -1.132
H13   -3.218  1.206   -2.651
H14   -0.870  1.429   -3.280
H15   0.534   -0.400  -2.137
H16   0.440   1.942   -0.333
H17   1.137   1.898   -1.927
H18   2.461   2.209   0.914
H19   3.370   2.421   -0.764
H20   3.872   1.097   0.384
H21   1.035   -1.777  -0.505
H22   0.450   -2.930  1.512
H23   -1.831  -0.913  1.743
H24   -2.089  -2.656  2.004
H25   -0.279  -0.820  3.567
H26   -1.676  -1.362  4.014

Relaxed:
atom  x (Å)   y (Å)   z (Å)
C1    -2.432  0.760   -2.054
C2    -1.138  0.857   -2.349
C3    -0.031  0.259   -1.536
C4    0.920   1.344   -1.066
O5    2.070   0.735   -0.530
C6    2.952   1.685   0.023
O7    -0.587  -0.435  -0.434
C8    0.163   -1.459  0.069
C9    -0.179  -2.105  1.183
C10   -1.355  -1.770  2.040
N11   -0.923  -1.625  3.435
H12   -2.763  0.214   -1.183
H13   -3.177  1.220   -2.684
H14   -0.818  1.405   -3.227
H15   0.539   -0.442  -2.156
H16   0.412   1.953   -0.310
H17   1.189   1.992   -1.909
H18   2.474   2.238   0.836
H19   3.291   2.397   -0.736
H20   3.808   1.142   0.412
H21   1.044   -1.719  -0.503
H22   0.457   -2.919  1.500
H23   -1.854  -0.884  1.638
H24   -2.077  -2.589  2.010
H25   -0.274  -0.852  3.507
H26   -1.714  -1.399  4.024

CC(=O)C/N=C/C=C\c1ccc([N+](=O)[O-])cc1:

Relaxed:
atom  x (Å)   y (Å)   z (Å)
C1    -3.391  -3.035  -0.921
C2    -2.426  -1.899  -1.115
O3    -2.378  -0.947  -0.372
C4    -1.476  -2.042  -2.306
N5    -0.970  -0.772  -2.765
C6    -0.132  -0.206  -1.984
C7    0.396   1.113   -2.300
C8    1.040   1.915   -1.435
C9    1.249   1.670   -0.001
C10   2.450   2.087   0.588
C11   2.701   1.869   1.934
C12   1.723   1.241   2.692
N13   1.980   0.999   4.116
O14   3.051   1.378   4.571
O15   1.111   0.431   4.760
C16   0.510   0.845   2.153
C17   0.274   1.067   0.803
H18   -3.862  -2.964  0.055
H19   -2.878  -3.992  -1.026
H20   -4.152  -2.989  -1.700
H21   -1.995  -2.551  -3.116
H22   -0.677  -2.712  -1.960
H23   0.228   -0.693  -1.075
H24   0.254   1.437   -3.323
H25   1.457   2.840   -1.817
H26   3.199   2.573   -0.021
H27   3.626   2.171   2.397
H28   -0.231  0.381   2.785
H29   -0.682  0.784   0.383

528.0 kJ/mol higher:
atom  x (Å)   y (Å)   z (Å)
C1    -3.496  -3.096  -1.019
C2    -2.418  -1.966  -1.251
O3    -2.423  -0.969  -0.464
C4    -1.419  -2.023  -2.459
N5    -0.929  -0.808  -2.637
C6    -0.074  -0.175  -1.940
C7    0.424   1.053   -2.319
C8    1.146   1.862   -1.457
C9    1.211   1.657   -0.013
C10   2.364   2.072   0.567
C11   2.650   1.853   1.798
C12   1.792   1.477   2.680
N13   2.047   0.981   4.056
O14   3.032   1.305   4.394
O15   1.183   0.473   4.707
C16   0.589   0.949   2.209
C17   0.212   1.120   0.895
H18   -3.856  -2.861  0.020
H19   -2.890  -3.891  -0.932
H20   -4.214  -3.091  -1.689
H21   -1.971  -2.423  -3.161
H22   -0.636  -2.668  -1.937
H23   0.196   -0.677  -0.995
H24   0.167   1.530   -3.429
H25   1.380   2.894   -1.761
H26   3.133   2.470   -0.025
H27   3.544   2.134   2.467
H28   -0.180  0.381   2.735
H29   -0.782  0.762   0.288

CC/C=C\c1cccc(CF)c1:

Relaxed:
atom  x (Å)   y (Å)   z (Å)
C1    -2.574  -1.844  -0.741
C2    -1.244  -1.642  -1.466
C3    -1.179  -0.325  -2.174
C4    -0.439  0.747   -1.854
C5    0.470   0.898   -0.706
C6    1.666   1.599   -0.873
C7    2.548   1.763   0.189
C8    2.241   1.239   1.437
C9    1.040   0.558   1.627
C10   0.715   0.024   2.993
F11   -0.505  -0.628  3.001
C12   0.161   0.395   0.564
H13   -2.716  -1.092  0.035
H14   -3.410  -1.763  -1.435
H15   -2.617  -2.827  -0.273
H16   -1.127  -2.433  -2.210
H17   -0.416  -1.741  -0.765
H18   -1.796  -0.242  -3.064
H19   -0.478  1.599   -2.524
H20   1.908   2.012   -1.844
H21   3.474   2.301   0.043
H22   2.928   1.369   2.264
H23   1.471   -0.693  3.317
H24   0.659   0.831   3.723
H25   -0.780  -0.105  0.734

148.6 kJ/mol higher:
atom  x (Å)   y (Å)   z (Å)
C1    -2.524  -1.810  -0.762
C2    -1.235  -1.593  -1.438
C3    -1.233  -0.391  -2.115
C4    -0.402  0.773   -1.970
C5    0.458   0.931   -0.720
C6    1.637   1.629   -0.867
C7    2.529   1.757   0.239
C8    2.227   1.251   1.472
C9    0.998   0.591   1.639
C10   0.784   0.090   2.976
F11   -0.516  -0.605  2.986
C12   0.139   0.449   0.541
H13   -2.751  -1.145  0.076
H14   -3.399  -1.752  -1.441
H15   -2.638  -2.791  -0.242
H16   -1.116  -2.429  -2.145
H17   -0.476  -1.718  -0.725
H18   -1.720  -0.215  -3.086
H19   -0.472  1.644   -2.463
H20   1.949   2.037   -1.867
H21   3.469   2.349   0.114
H22   2.921   1.386   2.248
H23   1.440   -0.716  3.299
H24   0.686   0.830   3.767
H25   -0.774  -0.110  0.714

COC(=O)CN(C)/C=C\F:

23.9 kJ/mol higher:
atom  x (Å)   y (Å)   z (Å)
C1    3.031   -1.208  -0.232
O2    2.078   -0.472  0.585
C3    0.852   -0.551  0.154
O4    0.463   -1.139  -0.831
C5    -0.058  0.289   1.054
N6    -1.392  0.466   0.529
C7    -2.267  -0.667  0.618
C8    -1.574  1.261   -0.601
C9    -0.725  2.036   -1.253
F10   0.554   2.123   -1.013
H11   2.792   -2.265  -0.224
H12   3.956   -1.100  0.252
H13   3.015   -0.824  -1.232
H14   -0.130  -0.238  2.003
H15   0.402   1.256   1.247
H16   -2.255  -1.069  1.673
H17   -1.953  -1.521  -0.015
H18   -3.303  -0.367  0.392
H19   -2.645  1.292   -0.945
H20   -1.021  2.679   -2.093

Relaxed:
atom  x (Å)   y (Å)   z (Å)
C1    3.039   -1.212  -0.237
O2    2.110   -0.472  0.563
C3    0.843   -0.524  0.131
O4    0.481   -1.144  -0.833
C5    -0.059  0.291   1.041
N6    -1.396  0.473   0.541
C7    -2.258  -0.694  0.641
C8    -1.591  1.262   -0.581
C9    -0.743  2.038   -1.258
F10   0.580   2.129   -0.975
H11   2.767   -2.264  -0.256
H12   4.005   -1.072  0.233
H13   3.045   -0.827  -1.253
H14   -0.114  -0.226  2.001
H15   0.416   1.252   1.219
H16   -2.245  -1.054  1.669
H17   -1.948  -1.503  -0.025
H18   -3.277  -0.405  0.396
H19   -2.611  1.286   -0.937
H20   -1.043  2.664   -2.079